## Proton affinities (calculated, isolated molecules, 298.15 K, machine-learned potential, ±0.02 eV)

### OCOCC(F)(F)F

ion formed	atom	proton affinity (eV)
[OH2+]COCC(F)(F)F	O	7.906
OC[OH+]CC(F)(F)F	O	7.781

### CC(C)c1cocc1C=O

ion formed	atom	proton affinity (eV)
CC(C)c1cocc1C=[OH+]	O	8.785

### COC(=O)CCCCc1ccccc1

ion formed	atom	proton affinity (eV)
COC(=[OH+])CCCCc1ccccc1	O	9.127
C[OH+]C(=O)CCCCc1ccccc1	O	8.455